# Computed heats of reaction (gas phase, 298.15 K, machine-learned potential, ±3 kJ/mol)

| reaction | ΔH (kJ/mol) | Gibbs energy of reaction (kJ/mol) |
| --- | --- | --- |
| CC(C)(C)CC=Cc1cccc(CN)c1 + C=CC=C = CC(C)(C)CC1CC=CCC1c1cccc(CN)c1 | -143.9 | -76.3 |
| CC(C)(C)CC=Cc1cccc(CN)c1 + [H][H] = CC(C)(C)CCCc1cccc(CN)c1 | -105.3 | -68.7 |
| CC(C)(C)CC=Cc1cccc(CN)c1 + ClCl = CC(C)(CCl)CC=Cc1cccc(CN)c1 + Cl | -123.5 | -118.9 |
| CC(C)(C)CC=Cc1cccc(CN)c1 + C = C=Cc1cccc(CN)c1 + CCC(C)(C)C | 25.9 | 14.8 |
| CC(C[N+](=O)[O-])OO + 3 [H][H] = CC(CN)OO + 2 O | -437.0 | -423.1 |
| CC(C[N+](=O)[O-])OO + CSC = CC(O)C[N+](=O)[O-] + CS(C)=O | -192.5 | -192.8 |
| CC(C[N+](=O)[O-])OO + C = CCOO + CC[N+](=O)[O-] | 26.2 | 11.0 |
| CC(C[N+](=O)[O-])OO + ClCl = CC(Cl)(C[N+](=O)[O-])OO + Cl | -130.2 | -126.1 |
| C#CCOC(=N)CCC#N + ClCl = C#CCOC(=N)C(Cl)CC#N + Cl | -112.0 | -108.7 |
| C#CCOC(=N)CCC#N + [H][H] = C#CCOC(N)CCC#N | -68.5 | -30.3 |
| C#CCOC(=N)CCC#N + ClCl = C#CCOC(=N)CC(Cl)C#N + Cl | -100.0 | -97.1 |
| C#CCOC(=N)CCC#N + C = C#CCOC(=N)CC + CC#N | 3.2 | -3.1 |
| CSc1cc(N(C)C)on1 + ClCl = CN(C)c1cc(SCCl)no1 + Cl | -105.2 | -101.7 |
| CSc1cc(N(C)C)on1 + ClCl = CSc1noc(N(C)C)c1Cl + Cl | -97.6 | -95.3 |
| CSc1cc(N(C)C)on1 + OO = CN(C)c1cc(S(C)=O)no1 + O | -194.8 | -189.1 |
| CSc1cc(N(C)C)on1 + O[N+](=O)[O-] = CSc1noc(N(C)C)c1[N+](=O)[O-] + O | -107.6 | -99.7 |
| C=Cc1c[nH]c(N)n1 + Cl = Nc1nc(CCCl)c[nH]1 | -52.5 | -10.7 |
| C=Cc1c[nH]c(N)n1 + [H][H] = CCc1c[nH]c(N)n1 | -113.8 | -79.4 |
| C=Cc1c[nH]c(N)n1 + C = C=C + Cc1c[nH]c(N)n1 | 32.8 | 27.6 |
| C=Cc1c[nH]c(N)n1 + Br = CC(Br)c1c[nH]c(N)n1 | -66.4 | -22.6 |
| CC(=O)CC(=O)CC(=O)CCl + CN = CN=C(CC(C)=O)CC(=O)CCl + O | -7.4 | -2.9 |
| CC(=O)CC(=O)CC(=O)CCl + CN = CN=C(CCl)CC(=O)CC(C)=O + O | -8.2 | -4.7 |
| CC(=O)CC(=O)CC(=O)CCl + O = CC(O)(O)CC(=O)CC(=O)CCl | -32.3 | 19.2 |
| CC(=O)CC(=O)CC(=O)CCl + CO = COC(C)(O)CC(=O)CC(=O)CCl | -47.8 | 10.4 |
| CC(=O)NC1CC(CN)CCC1=O + CO = COC1(O)CCC(CN)CC1NC(C)=O | -45.0 | 12.7 |
| CC(=O)NC1CC(CN)CCC1=O + ClCl = CC(=O)NC1CC(Cl)(CN)CCC1=O + Cl | -139.5 | -134.0 |
| CC(=O)NC1CC(CN)CCC1=O + CN = CN=C1CCC(CN)CC1NC(C)=O + O | -5.7 | -0.8 |
| CC(=O)NC1CC(CN)CCC1=O + ClCl = CC(=O)NC1CC(CN)C(Cl)CC1=O + Cl | -129.6 | -125.9 |
| CS(=O)CC(C=O)N=O + C#N = CS(=O)CC(N=O)C(O)C#N | -64.2 | -14.1 |
| CS(=O)CC(C=O)N=O + ClCl = CS(=O)CC(Cl)(C=O)N=O + Cl | -106.8 | -103.6 |
| CS(=O)CC(C=O)N=O + CN = CN=CC(CS(C)=O)N=O + O | -23.8 | -19.3 |
| CS(=O)CC(C=O)N=O + CO = COC(O)C(CS(C)=O)N=O | -58.7 | -3.7 |